Calculated heats of reaction (isolated molecules, 298.15 K, ±0.6 kcal/mol)

| reaction | ΔH (kcal/mol) | ΔG (kcal/mol) |
| --- | --- | --- |
| N#COCc1cnon1 + ClCl (chlorine) -> N#COC(Cl)c1cnon1 + Cl (hydrogen chloride) | -25.9 | -25.3 |
| N#COCc1cnon1 + ClCl (chlorine) -> N#COCc1nonc1Cl + Cl (hydrogen chloride) | -23.2 | -22.7 |
| N#COCc1cnon1 + O[N+](=O)[O-] (nitric acid) -> N#COCc1nonc1[N+](=O)[O-] + O (water) | -15.9 | -14.5 |
| N#COc1c[nH]nn1 + O[N+](=O)[O-] (nitric acid) -> N#COc1nn[nH]c1[N+](=O)[O-] + O (water) | -17.9 | -16.5 |
| N#COc1c[nH]nn1 + O (water) -> NC(=O)Oc1c[nH]nn1 | -44.5 | -33.1 |
| N#COc1c[nH]nn1 + ClCl (chlorine) -> N#COc1nn[nH]c1Cl + Cl (hydrogen chloride) | -21.6 | -21.2 |
| N#COc1ccncc1 + O[N+](=O)[O-] (nitric acid) -> N#COc1ccncc1[N+](=O)[O-] + O (water) | -19.6 | -18.3 |
| N#COc1ccncc1 + ClCl (chlorine) -> N#COc1ccnc(Cl)c1 + Cl (hydrogen chloride) | -29.5 | -28.9 |
| N#COc1ccncc1 + ClCl (chlorine) -> N#COc1ccncc1Cl + Cl (hydrogen chloride) | -25.3 | -24.8 |
| N#COc1ccncc1 + O (water) -> NC(=O)Oc1ccncc1 | -40.1 | -28.9 |
| N#COc1cn[nH]c1 + ClCl (chlorine) -> N#COc1cn[nH]c1Cl + Cl (hydrogen chloride) | -23.7 | -23.3 |
| N#COc1cn[nH]c1 + O[N+](=O)[O-] (nitric acid) -> N#COc1cn[nH]c1[N+](=O)[O-] + O (water) | -21.2 | -19.7 |
| N#COc1cn[nH]c1 + ClCl (chlorine) -> N#COc1c[nH]nc1Cl + Cl (hydrogen chloride) | -25.4 | -25.0 |